A relaxed molecule: calculated positions (bohr); atoms in the order of the SMILES, hydrogens last

29
C12H16O
C 2.683 -4.324 1.140
C 2.453 -2.019 2.869
C 4.024 -2.391 5.260
C 3.258 0.329 1.501
C 1.787 2.261 0.804
O 2.681 4.303 -0.523
C -0.996 2.541 1.249
C -2.504 1.910 -1.090
C -3.499 -0.509 -1.417
C -4.832 -1.129 -3.595
C -5.183 0.668 -5.479
C -4.196 3.083 -5.170
C -2.867 3.699 -2.990
H 1.520 -4.101 -0.544
H 2.102 -6.039 2.124
H 4.639 -4.571 0.534
H 0.474 -1.833 3.419
H 3.483 -4.120 6.238
H 6.025 -2.535 4.784
H 3.794 -0.806 6.555
H 5.249 0.415 0.992
H 4.426 4.014 -0.929
H -1.585 1.331 2.801
H -1.350 4.494 1.804
H -3.227 -1.916 0.043
H -5.598 -3.010 -3.817
H -6.219 0.189 -7.173
H -4.463 4.491 -6.626
H -2.082 5.573 -2.758

SMILES: CC(C)/C=C(/O)Cc1ccccc1